**Vibrations, computed (gas phase, harmonic)**

**Nc1ccc2nc(Br)[nH]c2c1, C7H6BrN3**

Frequencies (harmonic, cm-1): 81, 161, 188, 258, 265, 289, 353, 363, 410, 436, 477, 521, 613, 638, 662, 671, 760, 786, 822, 831, 846, 957, 962, 972, 1113, 1144, 1155, 1221, 1242, 1301, 1349, 1375, 1420, 1485, 1526, 1555, 1637, 1663, 1686, 3178, 3185, 3214, 3562, 3664, 3680
Zero-point energy: 327.0 kJ/mol
Entropy at 298.15 K (vibrations below 60 cm^-1 counted as 60): 398.1 J/(mol K)
Rotational constants (GHz): 3.396, 0.342, 0.311

**CC[C@](O)(C#N)CB(O)O, C5H10BNO3**

Frequencies (harmonic, cm-1): 52, 72, 113, 120, 166, 217, 262, 272, 306, 345, 369, 389, 446, 461, 535, 581, 604, 631, 719, 744, 795, 816, 861, 966, 991, 1036, 1044, 1085, 1106, 1158, 1169, 1237, 1272, 1306, 1366, 1384, 1409, 1427, 1453, 1466, 1496, 1513, 1518, 2281, 3033, 3048, 3049, 3086, 3118, 3128, 3133, 3781, 3814, 3848
Zero-point energy: 422.3 kJ/mol
Entropy at 298.15 K (vibrations below 60 cm^-1 counted as 60): 432.2 J/(mol K)
Rotational constants (GHz): 1.962, 0.883, 0.793

**C/C=C/[C@H]1C[C@@H]1c1cccs1, C10H12S**

Frequencies (harmonic, cm-1): 24, 50, 103, 115, 169, 202, 208, 287, 351, 375, 424, 467, 518, 568, 611, 705, 707, 759, 792, 838, 859, 869, 902, 914, 922, 957, 975, 984, 1056, 1067, 1073, 1093, 1104, 1107, 1116, 1161, 1212, 1225, 1267, 1280, 1330, 1361, 1388, 1417, 1434, 1485, 1489, 1498, 1506, 1585, 1727, 3031, 3091, 3116, 3121, 3143, 3146, 3151, 3165, 3211, 3225, 3238, 3255
Zero-point energy: 499.6 kJ/mol
Entropy at 298.15 K (vibrations below 60 cm^-1 counted as 60): 436.7 J/(mol K)
Rotational constants (GHz): 2.295, 0.445, 0.391

**C/C=C\[C@H]1C[C@H]1c1cccs1, C10H12S**

Frequencies (harmonic, cm-1): 28, 40, 79, 113, 165, 210, 222, 286, 343, 440, 489, 503, 566, 576, 636, 696, 708, 753, 760, 831, 839, 845, 870, 911, 917, 937, 991, 998, 1040, 1059, 1061, 1075, 1092, 1102, 1128, 1153, 1193, 1223, 1266, 1292, 1346, 1386, 1400, 1418, 1463, 1486, 1492, 1495, 1503, 1584, 1718, 3036, 3092, 3130, 3145, 3146, 3157, 3165, 3192, 3210, 3225, 3238, 3254
Zero-point energy: 500.7 kJ/mol
Entropy at 298.15 K (vibrations below 60 cm^-1 counted as 60): 435.1 J/(mol K)
Rotational constants (GHz): 1.723, 0.590, 0.515